## Hydrolysis of the C(=O)-O bond with O by substituent, computed (isolated molecules, 298.15 K, ±0.03 eV)

substituent: molecule | product | reaction enthalpy (eV)
H: CC(=O)NCC(=O)OC(C)=O | CC(=O)NCC(=O)O + CC(=O)O | -0.470
trifluoromethyl: CC(=O)NCC(=O)OC(=O)CC(F)(F)F | CC(=O)NCC(=O)O + O=C(O)CC(F)(F)F | -0.469
carbamoyl: CC(=O)NCC(=O)OC(=O)CC(N)=O | CC(=O)NCC(=O)O + NC(=O)CC(=O)O | -0.463
allyl: C=CCCC(=O)OC(=O)CNC(C)=O | C=CCCC(=O)O + CC(=O)NCC(=O)O | -0.458
oxiranyl: CC(=O)NCC(=O)OC(=O)CC1CO1 | CC(=O)NCC(=O)O + O=C(O)CC1CO1 | -0.394
4-chlorophenyl: CC(=O)NCC(=O)OC(=O)Cc1ccc(Cl)cc1 | CC(=O)NCC(=O)O + O=C(O)Cc1ccc(Cl)cc1 | -0.335